Computed conformers (isolated molecules, atoms numbered as in the SMILES, hydrogens last, ±0.4 kJ/mol)

CC(=O)Nc1nc(S(C)(=O)=O)co1

conformer: shape | ΔE (kJ/mol)
1: C1-C2-N4-C5 1°; C2-N4-C5-N6 -5°; N6-C7-S8-C9 -63° | 0.0
2: C1-C2-N4-C5 -1°; C2-N4-C5-N6 -180°; N6-C7-S8-C9 59° | 6.7
3: C1-C2-N4-C5 -180°; C2-N4-C5-N6 -178°; N6-C7-S8-C9 61° | 10.3

C/N=C(\Cc1cccs1)P(C)C

1: N2-C3-C4-C5 83°; C3-C4-C5-C6 -20°; N2-C3-P10-C11 -125° | 0.0
2: N2-C3-C4-C5 61°; C3-C4-C5-C6 -136°; N2-C3-P10-C11 -118° | 2.6

COc1ccc(/C(O)=C/C(=O)CC(F)F)cc1

1: C1-O2-C3-C4 0°; C5-C6-C7-O8 0°; C6-C7-O8-H23 -180°; C7-C9-C10-O11 0°; C9-C10-C12-C13 130°; hydrogen bond O8-H···O11 1.60 Å | 0.0
2: C1-O2-C3-C4 -180°; C5-C6-C7-O8 169°; C6-C7-O8-H23 179°; C7-C9-C10-O11 1°; C9-C10-C12-C13 -134°; hydrogen bond O8-H···O11 1.61 Å | 0.0
3: C1-O2-C3-C4 -1°; C5-C6-C7-O8 -167°; C6-C7-O8-H23 -179°; C7-C9-C10-O11 -1°; C9-C10-C12-C13 134°; hydrogen bond O8-H···O11 1.61 Å | 0.8
4: C1-O2-C3-C4 -180°; C5-C6-C7-O8 -14°; C6-C7-O8-H23 -180°; C7-C9-C10-O11 0°; C9-C10-C12-C13 116°; hydrogen bond O8-H···O11 1.61 Å | 1.0

CC(=O)NC#CCc1ccc(F)cc1

1: C1-C2-N4-C5 0°; C6-C7-C8-C9 95° | 0.0
2: C1-C2-N4-C5 1°; C6-C7-C8-C9 89° | 0.2
3: C1-C2-N4-C5 0°; C6-C7-C8-C9 91° | 0.5
4: C1-C2-N4-C5 0°; C6-C7-C8-C9 -88° | 0.8
5: C1-C2-N4-C5 0°; C6-C7-C8-C9 -89° | 1.0

CS[C@@H]1CCC=C1c1ccc(N)cc1

1: C1-S2-C3-C4 63°; C6-C7-C8-C9 -17°; C10-C11-N12-H26 -27° | 0.0
2: C1-S2-C3-C4 -76°; C6-C7-C8-C9 13°; C10-C11-N12-H26 -28° | 1.0
3: C1-S2-C3-C4 -76°; C6-C7-C8-C9 -174°; C10-C11-N12-H26 26° | 1.1
4: C1-S2-C3-C4 -178°; C6-C7-C8-C9 144°; C10-C11-N12-H26 -27° | 5.0
5: C1-S2-C3-C4 -62°; C6-C7-C8-C9 -30°; C10-C11-N12-H26 -156° | 7.0

CC(=O)[C@@H]1CCN(C(C)=O)C1

1: C1-C2-C4-C5 -168°; C6-N7-C8-C9 3° | 0.0
2: C1-C2-C4-C5 175°; C6-N7-C8-C9 4° | 0.2
3: C1-C2-C4-C5 175°; C6-N7-C8-C9 0° | 2.6
4: C1-C2-C4-C5 -62°; C6-N7-C8-C9 -175° | 3.2